Bond lengths and angles (computed, gas phase, atoms numbered as in the SMILES, hydrogens last)

CCCN(C)/C=C\CCl:

bond: length (Å)
C1-C2: 1.521
C2-C3: 1.526
C3-N4: 1.451
N4-C5: 1.444
N4-C6: 1.366
C6=C7: 1.353
C7-C8: 1.478
C8-Cl9: 1.828

angle: value (degrees)
C1-C2-C3: 112.8
C2-C3-N4: 114.0
C3-N4-C5: 116.0
C3-N4-C6: 119.0
C5-N4-C6: 122.5
N4-C6-C7: 132.0
C6-C7-C8: 129.3
C7-C8-Cl9: 113.0

CCCN(C)/C=C\OC(C)=O:

bond: length (Å)
C1-C2: 1.522
C2-C3: 1.526
C3-N4: 1.454
N4-C5: 1.451
N4-C6: 1.383
C6=C7: 1.340
C7-O8: 1.391
O8-C9: 1.355
C9-C10: 1.499
C9=O11: 1.201

angle: value (degrees)
C1-C2-C3: 110.9
C2-C3-N4: 115.0
C3-N4-C5: 114.6
C3-N4-C6: 119.9
C5-N4-C6: 114.9
N4-C6-C7: 132.1
C6-C7-O8: 122.7
C7-O8-C9: 116.8
O8-C9-C10: 110.1
O8-C9-O11: 124.1
C10-C9-O11: 125.9

CCCN(C)/C=C/OC(F)(F)F:

bond: length (Å)
C1-C2: 1.521
C2-C3: 1.524
C3-N4: 1.455
N4-C5: 1.445
N4-C6: 1.376
C6=C7: 1.337
C7-O8: 1.406
O8-C9: 1.342
C9-F10: 1.335
C9-F11: 1.338
C9-F12: 1.321

angle: value (degrees)
C1-C2-C3: 111.4
C2-C3-N4: 114.8
C3-N4-C5: 116.0
C3-N4-C6: 115.7
C5-N4-C6: 116.6
N4-C6-C7: 126.3
C6-C7-O8: 117.8
C7-O8-C9: 114.5
O8-C9-F10: 112.7
O8-C9-F11: 112.5
O8-C9-F12: 108.1
F10-C9-F11: 106.7
F10-C9-F12: 108.3
F11-C9-F12: 108.3